## Bond dissociation enthalpies, calculated (isolated molecules, 298.15 K, some bonds left out, from a machine-learned potential, ±0.6 kcal/mol)

### C=CCC=CC(=O)OC[N+](=O)[O-]

bond  radicals formed                       bond dissociation enthalpy (kcal/mol)
C-N   [CH2]OC(=O)C=CCC=C + O=[N+][O-]       58.5
C-H   C=C[CH]C=CC(=O)OC[N+](=O)[O-] + [H]   75.9
C-C   [CH]=C + [CH2]C=CC(=O)OC[N+](=O)[O-]  85.5
C-O   C=CCC=CC([O])=O + [CH2][N+](=O)[O-]   87.7
C-C   [CH2]C=C + [CH]=CC(=O)OC[N+](=O)[O-]  89.3
C-O   C=CCC=C[C]=O + [O]C[N+](=O)[O-]       98.7
C-H   C=CCC=CC(=O)O[CH][N+](=O)[O-] + [H]   99.7
C-H   C=[C]CC=CC(=O)OC[N+](=O)[O-] + [H]    108.4
C-H   C=CC[C]=CC(=O)OC[N+](=O)[O-] + [H]    109.5
C-C   [CH]=CCC=C + O=[C]OC[N+](=O)[O-]      110.4
C-H   [CH]=CCC=CC(=O)OC[N+](=O)[O-] + [H]   111.9
C-H   C=CCC=[C]C(=O)OC[N+](=O)[O-] + [H]    113.4

### CC(=O)NC1CC(N(C)C)C(=O)O1

bond  radicals formed                      bond dissociation enthalpy (kcal/mol)
C-N   CC(=O)NC1C[CH]C(=O)O1 + C[N]C        74.7
C-N   C[N]C1CC(NC(C)=O)OC1=O + [CH3]       78.6
C-H   CC(=O)NC1C[C](N(C)C)C(=O)O1 + [H]    80.9
C-C   [CH3] + CN(C)C1CC(N[C]=O)OC1=O       89.0
C-H   [CH2]N(C)C1CC(NC(C)=O)OC1=O + [H]    95.3
C-H   CC(=O)N[C]1CC(N(C)C)C(=O)O1 + [H]    96.6
C-N   C[C]=O + CN(C)C1CC([NH])OC1=O        97.1
C-H   [CH2]C(=O)NC1CC(N(C)C)C(=O)O1 + [H]  98.4
C-N   CC([NH])=O + CN(C)C1C[CH]OC1=O       98.4
C-H   CC(=O)NC1[CH]C(N(C)C)C(=O)O1 + [H]   100.3

### COCNS(=O)(=O)c1cccc(NC(C)=O)c1

bond  radicals formed                           bond dissociation enthalpy (kcal/mol)
N-S   COC[NH] + CC(=O)Nc1cccc([S](=O)=O)c1      74.3
C-N   COCNS(=O)(=O)c1cccc([NH])c1 + C[C]=O      83.5
C-O   C[O] + [CH2]NS(=O)(=O)c1cccc(NC(C)=O)c1   84.0
C-O   [CH3] + CC(=O)Nc1cccc(S(=O)(=O)NC[O])c1   85.0
C-S   COCN[S](=O)=O + CC(=O)Nc1c[c]ccc1         85.0
C-C   COCNS(=O)(=O)c1cccc(N[C]=O)c1 + [CH3]     88.6
C-N   [CH2]OC + CC(=O)Nc1cccc(S([NH])(=O)=O)c1  89.3
C-H   CO[CH]NS(=O)(=O)c1cccc(NC(C)=O)c1 + [H]   94.4
N-H   COCNS(=O)(=O)c1cccc([N]C(C)=O)c1 + [H]    97.4
C-H   [CH2]OCNS(=O)(=O)c1cccc(NC(C)=O)c1 + [H]  97.5
C-H   [CH2]C(=O)Nc1cccc(S(=O)(=O)NCOC)c1 + [H]  98.2
N-H   COC[N]S(=O)(=O)c1cccc(NC(C)=O)c1 + [H]    102.6
C-N   COCNS(=O)(=O)c1c[c]ccc1 + CC([NH])=O      110.3
C-H   COCNS(=O)(=O)c1c[c]cc(NC(C)=O)c1 + [H]    113.0
C-H   COCNS(=O)(=O)c1cc[c]c(NC(C)=O)c1 + [H]    113.6
C-H   COCNS(=O)(=O)c1[c]c(NC(C)=O)ccc1 + [H]    114.7
C-H   COCNS(=O)(=O)c1[c]ccc(NC(C)=O)c1 + [H]    114.8

### COCCC(CCc1ccccc1)OC(C)=O

bond  radicals formed                      bond dissociation enthalpy (kcal/mol)
C-C   [CH2]C(CCOC)OC(C)=O + [CH2]c1ccccc1  77.7
C-O   [CH3] + CC(=O)OC(CC[O])CCc1ccccc1    82.8
C-O   C[O] + [CH2]CC(CCc1ccccc1)OC(C)=O    84.8
C-C   [CH2]OC + [CH2]C(CCc1ccccc1)OC(C)=O  86.5
C-H   COCCC(C[CH]c1ccccc1)OC(C)=O + [H]    87.1
C-C   [CH2]COC + CC(=O)O[CH]CCc1ccccc1     89.3
C-C   COCC[CH]OC(C)=O + [CH2]Cc1ccccc1     89.6
C-O   COCC[CH]CCc1ccccc1 + CC([O])=O       90.2
C-C   COCCC(CCc1ccccc1)O[C]=O + [CH3]      92.4
C-H   CO[CH]CC(CCc1ccccc1)OC(C)=O + [H]    94.7
C-H   [CH2]OCCC(CCc1ccccc1)OC(C)=O + [H]   95.6
C-H   COCC[C](CCc1ccccc1)OC(C)=O + [H]     97.3
C-H   [CH2]C(=O)OC(CCOC)CCc1ccccc1 + [H]   98.1
C-O   COCCC([O])CCc1ccccc1 + C[C]=O        99.7
C-H   COCCC([CH]Cc1ccccc1)OC(C)=O + [H]    99.7
C-H   COC[CH]C(CCc1ccccc1)OC(C)=O + [H]    99.8
C-C   [CH2]CC(CCOC)OC(C)=O + [c]1ccccc1    102.0
C-H   COCCC(CCc1[c]cccc1)OC(C)=O + [H]     112.3
C-H   COCCC(CCc1c[c]ccc1)OC(C)=O + [H]     112.4
C-H   COCCC(CCc1cc[c]cc1)OC(C)=O + [H]     112.4

### CC(C)(C)COc1cccc([N+](=O)[O-])c1

bond  radicals formed                             bond dissociation enthalpy (kcal/mol)
C-O   [CH2]C(C)(C)C + [O]c1cccc([N+](=O)[O-])c1   72.2
C-N   CC(C)(C)COc1c[c]ccc1 + O=[N+][O-]           73.9
C-C   C[C](C)C + [CH2]Oc1cccc([N+](=O)[O-])c1     87.4
C-C   [CH3] + C[C](C)COc1cccc([N+](=O)[O-])c1     88.6
C-H   CC(C)(C)[CH]Oc1cccc([N+](=O)[O-])c1 + [H]   97.8
C-H   [CH2]C(C)(C)COc1cccc([N+](=O)[O-])c1 + [H]  102.8
C-O   CC(C)(C)C[O] + O=[N+]([O-])c1c[c]ccc1       102.9
C-H   CC(C)(C)COc1c[c]cc([N+](=O)[O-])c1 + [H]    113.4
C-H   CC(C)(C)COc1[c]ccc([N+](=O)[O-])c1 + [H]    113.8
C-H   CC(C)(C)COc1[c]c([N+](=O)[O-])ccc1 + [H]    115.6
C-H   CC(C)(C)COc1cc[c]c([N+](=O)[O-])c1 + [H]    116.4

### CC(=O)Oc1cccc(NCC(N)=O)c1

bond  radicals formed                      bond dissociation enthalpy (kcal/mol)
C-N   CC(=O)Oc1cccc([NH])c1 + [CH2]C(N)=O  72.0
C-O   C[C]=O + NC(=O)CNc1cccc([O])c1       76.1
C-C   [CH2]Nc1cccc(OC(C)=O)c1 + N[C]=O     80.2
C-H   CC(=O)Oc1cccc(N[CH]C(N)=O)c1 + [H]   86.6
N-H   CC(=O)Oc1cccc([N]CC(N)=O)c1 + [H]    87.9
C-C   [CH3] + NC(=O)CNc1cccc(O[C]=O)c1     93.0
C-H   [CH2]C(=O)Oc1cccc(NCC(N)=O)c1 + [H]  98.6
C-O   CC([O])=O + NC(=O)CNc1c[c]ccc1       100.1
C-N   CC(=O)Oc1c[c]ccc1 + [NH]CC(N)=O      100.5
C-N   CC(=O)Oc1cccc(NC[C]=O)c1 + [NH2]     101.6
C-H   CC(=O)Oc1[c]c(NCC(N)=O)ccc1 + [H]    111.7
C-H   CC(=O)Oc1c[c]cc(NCC(N)=O)c1 + [H]    112.9
C-H   CC(=O)Oc1cc[c]c(NCC(N)=O)c1 + [H]    113.5
N-H   CC(=O)Oc1cccc(NCC([NH])=O)c1 + [H]   113.7
C-H   CC(=O)Oc1[c]ccc(NCC(N)=O)c1 + [H]    115.6

### CC(=O)CC(C)=NO

bond  radicals formed           bond dissociation enthalpy (kcal/mol)
N-O   CC(=[N])CC(C)=O + [OH]    62.5
C-C   C[C]=O + [CH2]C(C)=NO     70.1
C-H   CC(=O)[CH]C(C)=NO + [H]   84.5
C-C   [CH3] + CC(C[C]=O)=NO     85.1
O-H   CC(=O)CC(C)=N[O] + [H]    85.4
C-H   [CH2]C(CC(C)=O)=NO + [H]  90.0
C-C   [CH2]C(C)=O + C[C]=NO     90.5
C-H   [CH2]C(=O)CC(C)=NO + [H]  96.0
C-C   CC(=O)C[C]=NO + [CH3]     98.5

### c1ccc(-c2cnc(C3CC3)nc2)cc1

bond  radicals formed                     bond dissociation enthalpy (kcal/mol)
C-H   c1ccc(-c2cnc([C]3CC3)nc2)cc1 + [H]  102.7
C-H   [c]1nc(C2CC2)ncc1-c1ccccc1 + [H]    105.6
C-H   [CH]1CC1c1ncc(-c2ccccc2)cn1 + [H]   110.6
C-H   [c]1ccccc1-c1cnc(C2CC2)nc1 + [H]    112.7
C-H   [c]1cccc(-c2cnc(C3CC3)nc2)c1 + [H]  112.8
C-H   [c]1ccc(-c2cnc(C3CC3)nc2)cc1 + [H]  113.1
C-C   [c]1ncc(-c2ccccc2)cn1 + [CH]1CC1    114.0
C-C   [c]1ccccc1 + [c]1cnc(C2CC2)nc1      120.0